Deprotonation enthalpies, computed (gas phase, 298.15 K, machine-learned potential, ±2 kJ/mol)

**NC(=O)CNC(=O)c1cccc(Br)c1**

ion formed,atom,deprotonation enthalpy (kJ/mol)
NC(=O)C[N-]C(=O)c1cccc(Br)c1,N,1407.5
[NH-]C(=O)CNC(=O)c1cccc(Br)c1,N,1439.2
NC(=O)[CH-]NC(=O)c1cccc(Br)c1,C,1486.4

**NC(=O)CNC(=O)c1cccc(C(=O)O)c1**

ion formed,atom,deprotonation enthalpy (kJ/mol)
NC(=O)CNC(=O)c1cccc(C(=O)[O-])c1,O,1382.5
NC(=O)C[N-]C(=O)c1cccc(C(=O)O)c1,N,1409.5
[NH-]C(=O)CNC(=O)c1cccc(C(=O)O)c1,N,1457.1
NC(=O)[CH-]NC(=O)c1cccc(C(=O)O)c1,C,1493.6

**NC(=O)CNC(=O)c1cccc(C(F)(F)F)c1**

ion formed,atom,deprotonation enthalpy (kJ/mol)
NC(=O)C[N-]C(=O)c1cccc(C(F)(F)F)c1,N,1400.3
[NH-]C(=O)CNC(=O)c1cccc(C(F)(F)F)c1,N,1434.0
NC(=O)[CH-]NC(=O)c1cccc(C(F)(F)F)c1,C,1480.5

**NC(=O)CNC(=O)c1cccc(CO)c1**

ion formed,atom,deprotonation enthalpy (kJ/mol)
NC(=O)C[N-]C(=O)c1cccc(CO)c1,N,1417.4
[NH-]C(=O)CNC(=O)c1cccc(CO)c1,N,1450.6
NC(=O)[CH-]NC(=O)c1cccc(CO)c1,C,1494.6
NC(=O)CNC(=O)c1cccc(C[O-])c1,O,1497.2

**NC(=O)CNC(=O)c1cccc(Cl)c1**

ion formed,atom,deprotonation enthalpy (kJ/mol)
NC(=O)C[N-]C(=O)c1cccc(Cl)c1,N,1408.8
[NH-]C(=O)CNC(=O)c1cccc(Cl)c1,N,1439.7
NC(=O)[CH-]NC(=O)c1cccc(Cl)c1,C,1487.3

**NC(=O)CNC(=O)c1cccc(S)c1**

ion formed,atom,deprotonation enthalpy (kJ/mol)
NC(=O)CNC(=O)c1cccc([S-])c1,S,1376.8
NC(=O)C[N-]C(=O)c1cccc(S)c1,N,1415.2
[NH-]C(=O)CNC(=O)c1cccc(S)c1,N,1444.1
NC(=O)[CH-]NC(=O)c1cccc(S)c1,C,1492.2